Calculated positions (bohr), relaxed molecules. Atoms in the order of the SMILES, hydrogens last

O=CC[C@H](O)CCc1ccccc1

O1: at (2.913, 1.890, -6.438)
C2: at (1.011, 0.773, -7.048)
C3: at (-0.399, -1.011, -5.355)
C4: at (0.617, -1.086, -2.668)
O5: at (3.178, -1.881, -2.644)
C6: at (-0.869, -2.920, -1.045)
C7: at (0.060, -3.015, 1.693)
C8: at (-0.216, -0.515, 3.017)
C9: at (1.843, 1.106, 3.293)
C10: at (1.561, 3.455, 4.441)
C11: at (-0.790, 4.217, 5.331)
C12: at (-2.857, 2.611, 5.071)
C13: at (-2.566, 0.267, 3.923)
H14: at (0.224, 1.037, -8.961)
H15: at (-0.299, -2.891, -6.214)
H16: at (-2.393, -0.465, -5.382)
H17: at (0.473, 0.814, -1.859)
H18: at (4.110, -0.609, -3.553)
H19: at (-2.859, -2.369, -1.083)
H20: at (-0.726, -4.801, -1.885)
H21: at (2.034, -3.597, 1.701)
H22: at (-1.018, -4.455, 2.704)
H23: at (3.671, 0.521, 2.586)
H24: at (3.177, 4.689, 4.639)
H25: at (-1.011, 6.039, 6.225)
H26: at (-4.690, 3.182, 5.773)
H27: at (-4.178, -0.980, 3.738)

Bonds of each atom but hydrogen, with their lengths:
O1: C2 2.289
C2: O1 2.289, C3 2.835, H14 2.085
C3: C2 2.835, C4 2.874, H15 2.069, H16 2.068
C4: C3 2.874, O5 2.682, C6 2.865, H17 2.070
O5: C4 2.682, H18 1.820
C6: C4 2.865, C7 2.893, H19 2.065, H20 2.065
C7: C6 2.893, C8 2.842, H21 2.058, H22 2.063
C8: C7 2.842, C9 2.635, C13 2.637
C9: C8 2.635, C10 2.630, H23 2.045
C10: C9 2.630, C11 2.627, H24 2.043
C11: C10 2.627, C12 2.630, H25 2.042
C12: C11 2.630, C13 2.626, H26 2.044
C13: C8 2.637, C12 2.626, H27 2.046

Double bond: O1=C2
Aromatic bonds: C8:C9, C8:C13, C9:C10, C10:C11, C11:C12, C12:C13

COC(=O)CC(=O)O[C@H](C)Cc1ccncc1

C1: at (-6.651, -0.641, 7.989)
O2: at (-4.306, -1.964, 7.666)
C3: at (-3.325, -1.790, 5.343)
O4: at (-4.274, -0.627, 3.637)
C5: at (-0.888, -3.268, 5.172)
C6: at (0.260, -2.929, 2.591)
O7: at (0.058, -4.423, 0.889)
O8: at (1.497, -0.727, 2.447)
C9: at (2.421, -0.050, -0.035)
C10: at (4.512, 1.845, 0.373)
C11: at (0.219, 0.990, -1.582)
C12: at (0.927, 1.262, -4.316)
C13: at (1.198, -0.866, -5.845)
C14: at (1.910, -0.562, -8.350)
N15: at (2.364, 1.680, -9.425)
C16: at (2.095, 3.709, -7.952)
C17: at (1.394, 3.599, -5.422)
H18: at (-8.065, -1.379, 6.698)
H19: at (-6.387, 1.362, 7.628)
H20: at (-7.199, -0.964, 9.934)
H21: at (0.389, -2.610, 6.643)
H22: at (-1.295, -5.258, 5.480)
H23: at (3.137, -1.762, -0.927)
H24: at (6.039, 1.016, 1.471)
H25: at (3.794, 3.493, 1.376)
H26: at (5.261, 2.453, -1.445)
H27: at (-0.355, 2.806, -0.794)
H28: at (-1.371, -0.305, -1.404)
H29: at (0.844, -2.735, -5.092)
H30: at (2.124, -2.194, -9.563)
H31: at (2.457, 5.516, -8.839)
H32: at (1.209, 5.322, -4.338)

Bonds of each atom but hydrogen, with their lengths:
C1: O2 2.712, H18 2.052, H19 2.052, H20 2.046
O2: C1 2.712, C3 2.528
C3: O2 2.528, O4 2.272, C5 2.855
O4: C3 2.272
C5: C3 2.855, C6 2.845, H21 2.056, H22 2.054
C6: C5 2.845, O7 2.274, O8 2.530
O7: C6 2.274
O8: C6 2.530, C9 2.734
C9: O8 2.734, C10 2.851, C11 2.885, H23 2.059
C10: C9 2.851, H24 2.055, H25 2.059, H26 2.058
C11: C9 2.885, C12 2.837, H27 2.061, H28 2.058
C12: C11 2.837, C13 2.634, C17 2.627
C13: C12 2.634, C14 2.622, H29 2.046
C14: C13 2.622, N15 2.528, H30 2.045
N15: C14 2.528, C16 2.522
C16: N15 2.522, C17 2.628, H31 2.045
C17: C12 2.627, C16 2.628, H32 2.044

Double bonds: C3=O4, C6=O7
Aromatic bonds: C12:C13, C12:C17, C13:C14, C14:N15, N15:C16, C16:C17

C=CC/C=C(/C1CC1)N(C)C

C1: at (3.562, 5.206, 1.591)
C2: at (1.941, 4.590, 3.415)
C3: at (-0.314, 2.882, 3.121)
C4: at (-0.837, 2.044, 0.476)
C5: at (-0.600, -0.334, -0.372)
C6: at (-1.301, -1.084, -2.991)
C7: at (-3.944, -2.001, -3.556)
C8: at (-3.038, 0.479, -4.591)
N9: at (0.408, -2.253, 1.232)
C10: at (-0.368, -4.817, 0.648)
C11: at (3.139, -2.091, 1.534)
H12: at (5.141, 6.446, 1.962)
H13: at (3.351, 4.481, -0.309)
H14: at (2.224, 5.359, 5.294)
H15: at (-0.078, 1.225, 4.328)
H16: at (-1.965, 3.897, 3.846)
H17: at (-1.433, 3.479, -0.853)
H18: at (0.174, -2.073, -4.008)
H19: at (-4.163, -3.575, -4.837)
H20: at (-5.287, -1.925, -2.022)
H21: at (-2.625, 0.595, -6.585)
H22: at (-3.830, 2.174, -3.779)
H23: at (0.431, -5.541, -1.125)
H24: at (0.264, -6.049, 2.174)
H25: at (-2.414, -4.931, 0.531)
H26: at (4.154, -2.591, -0.210)
H27: at (3.730, -3.396, 3.014)
H28: at (3.681, -0.189, 2.078)

Bonds of each atom but hydrogen, with their lengths:
C1: C2 2.517, H12 2.042, H13 2.045
C2: C1 2.517, C3 2.844, H14 2.050
C3: C2 2.844, C4 2.823, H15 2.064, H16 2.069
C4: C3 2.823, C5 2.536, H17 2.045
C5: C4 2.536, C6 2.813, N9 2.697
C6: C5 2.813, C7 2.854, C8 2.832, H18 2.046
C7: C6 2.854, C8 2.836, H19 2.041, H20 2.040
C8: C6 2.832, C7 2.836, H21 2.040, H22 2.040
N9: C5 2.697, C10 2.742, C11 2.752
C10: N9 2.742, H23 2.075, H24 2.061, H25 2.053
C11: N9 2.752, H26 2.079, H27 2.060, H28 2.051

Double bonds: C1=C2, C4=C5

CC(=O)O[C@H]1NC(=O)[C@H]1CC#N

C1: at (-5.150, -0.233, -2.715)
C2: at (-2.964, -1.740, -1.755)
O3: at (-2.572, -3.947, -2.134)
O4: at (-1.375, -0.290, -0.365)
C5: at (0.687, -1.650, 0.691)
N6: at (2.571, -2.429, -1.111)
C7: at (4.449, -0.882, -0.205)
O8: at (6.606, -0.535, -0.797)
C9: at (2.667, 0.156, 1.854)
C10: at (2.141, 2.976, 1.721)
C11: at (0.171, 3.722, 3.509)
N12: at (-1.391, 4.255, 4.940)
H13: at (-4.461, 1.242, -3.971)
H14: at (-6.104, 0.683, -1.141)
H15: at (-6.439, -1.466, -3.722)
H16: at (-0.043, -3.152, 1.884)
H17: at (2.537, -3.818, -2.410)
H18: at (3.252, -0.408, 3.742)
H19: at (1.549, 3.513, -0.174)
H20: at (3.869, 4.005, 2.161)

Bonds of each atom but hydrogen, with their lengths:
C1: C2 2.823, H13 2.056, H14 2.056, H15 2.048
C2: C1 2.823, O3 2.273, O4 2.561
O3: C2 2.273
O4: C2 2.561, C5 2.686
C5: O4 2.686, N6 2.721, C9 2.921, H16 2.052
N6: C5 2.721, C7 2.596, H17 1.902
C7: N6 2.596, O8 2.264, C9 2.914
O8: C7 2.264
C9: C5 2.921, C7 2.914, C10 2.872, H18 2.055
C10: C9 2.872, C11 2.763, H19 2.057, H20 2.059
C11: C10 2.763, N12 2.184
N12: C11 2.184

Double bonds: C2=O3, C7=O8
Triple bond: C11#N12

CS(=O)(=O)[C@H]1C[C@H]2CCC[C@@H]1C2

C1: at (6.398, -0.742, 0.293)
S2: at (3.857, 0.560, -1.446)
O3: at (3.539, 3.120, -0.598)
O4: at (4.299, 0.070, -4.078)
C5: at (1.257, -1.346, -0.499)
C6: at (0.395, -1.058, 2.277)
C7: at (-2.526, -1.166, 2.142)
C8: at (-3.683, 1.481, 2.079)
C9: at (-2.452, 3.112, 0.033)
C10: at (-2.069, 1.699, -2.464)
C11: at (-1.147, -1.026, -2.114)
C12: at (-3.013, -2.440, -0.413)
H13: at (8.050, 0.362, -0.232)
H14: at (6.657, -2.709, -0.235)
H15: at (6.017, -0.538, 2.300)
H16: at (1.958, -3.259, -0.830)
H17: at (1.148, -2.597, 3.420)
H18: at (1.051, 0.715, 3.094)
H19: at (-3.305, -2.241, 3.717)
H20: at (-3.472, 2.400, 3.915)
H21: at (-5.711, 1.291, 1.729)
H22: at (-3.588, 4.798, -0.300)
H23: at (-0.620, 3.772, 0.695)
H24: at (-3.861, 1.581, -3.487)
H25: at (-0.764, 2.751, -3.660)
H26: at (-0.888, -1.909, -3.954)
H27: at (-2.562, -4.452, -0.345)
H28: at (-4.964, -2.233, -1.042)

Bonds of each atom but hydrogen, with their lengths:
C1: S2 3.343, H13 2.055, H14 2.053, H15 2.053
S2: C1 3.343, O3 2.715, O4 2.713, C5 3.360
O3: S2 2.715
O4: S2 2.713
C5: S2 3.360, C6 2.921, C11 2.914, H16 2.064
C6: C5 2.921, C7 2.926, H17 2.060, H18 2.059
C7: C6 2.926, C8 2.890, C12 2.896, H19 2.060
C8: C7 2.890, C9 2.892, H20 2.064, H21 2.067
C9: C8 2.892, C10 2.895, H22 2.060, H23 2.057
C10: C9 2.895, C11 2.898, H24 2.067, H25 2.059
C11: C5 2.914, C10 2.898, C12 2.894, H26 2.057
C12: C7 2.896, C11 2.894, H27 2.063, H28 2.060

Double bonds: S2=O3, S2=O4

CN(C)/C=C/[C@H]1C[C@H]1C1CCC1

C1: at (-2.281, -3.197, -6.690)
N2: at (-1.837, -2.976, -3.996)
C3: at (-1.752, -5.376, -2.702)
C4: at (-0.004, -1.220, -3.322)
C5: at (1.641, -1.389, -1.401)
C6: at (3.378, 0.681, -0.658)
C7: at (2.806, 3.410, -1.205)
C8: at (2.707, 2.468, 1.478)
C9: at (0.222, 2.241, 2.798)
C10: at (0.010, 0.481, 5.121)
C11: at (-1.807, 2.425, 6.315)
C12: at (-0.691, 4.429, 4.509)
H13: at (-0.758, -4.215, -7.663)
H14: at (-4.047, -4.200, -7.014)
H15: at (-2.437, -1.320, -7.515)
H16: at (0.000, -6.418, -3.085)
H17: at (-1.901, -5.082, -0.672)
H18: at (-3.348, -6.520, -3.314)
H19: at (-0.032, 0.467, -4.483)
H20: at (1.725, -3.093, -0.268)
H21: at (5.363, 0.188, -0.727)
H22: at (1.013, 3.851, -2.078)
H23: at (4.350, 4.621, -1.765)
H24: at (4.267, 3.016, 2.688)
H25: at (-1.255, 1.758, 1.440)
H26: at (-0.662, -1.439, 4.818)
H27: at (1.802, 0.419, 6.140)
H28: at (-3.764, 2.006, 5.837)
H29: at (-1.667, 2.764, 8.337)
H30: at (0.918, 5.386, 5.372)
H31: at (-1.957, 5.834, 3.700)

Bonds of each atom but hydrogen, with their lengths:
C1: N2 2.739, H13 2.074, H14 2.057, H15 2.056
N2: C1 2.739, C3 2.728, C4 2.626
C3: N2 2.728, H16 2.074, H17 2.057, H18 2.057
C4: N2 2.626, C5 2.535, H19 2.048
C5: C4 2.535, C6 2.803, H20 2.048
C6: C5 2.803, C7 2.841, C8 2.865, H21 2.046
C7: C6 2.841, C8 2.845, H22 2.042, H23 2.041
C8: C6 2.865, C7 2.845, C9 2.823, H24 2.049
C9: C8 2.823, C10 2.922, C12 2.924, H25 2.064
C10: C9 2.922, C11 2.917, H26 2.057, H27 2.062
C11: C10 2.917, C12 2.919, H28 2.058, H29 2.055
C12: C9 2.924, C11 2.919, H30 2.061, H31 2.057

Double bond: C4=C5